Computed geometry (gas phase, Å, at the energy minimum):

33
C13H14N4OS
C 0.045 -1.769 0.481
C -0.443 1.771 -0.886
C -0.957 2.599 0.266
C -0.577 -0.200 3.211
H 1.589 -3.170 -0.055
H 3.985 0.214 -1.794
H -0.424 -2.435 1.193
H -2.028 2.439 0.386
C -0.503 -0.504 0.290
H 1.426 0.535 -3.409
H 3.692 -0.294 -3.469
H -0.787 3.645 0.026
N -0.874 -0.278 4.489
C 3.249 -0.218 -2.480
C 1.721 -1.316 -1.152
C 1.963 0.620 -2.464
C -1.725 -0.256 2.349
H 3.521 -2.145 -1.654
H 0.448 -0.104 2.890
O -0.381 2.244 -2.004
N -2.865 -0.383 3.009
C 1.172 -2.187 -0.221
H -3.689 0.408 0.721
C 1.167 -0.051 -1.374
C 0.064 0.381 -0.647
N 2.800 -1.536 -2.006
H 2.145 1.677 -2.289
C -2.950 -0.249 0.268
N -1.689 -0.131 0.985
H -3.336 -1.271 0.297
H -2.786 0.040 -0.767
H -0.477 2.335 1.206
S -2.497 -0.411 4.603
SMILES: CC(=O)c1c(N(C)c2cnsn2)ccc2c1CCN2

27
C10H14N2O
H 1.737 -0.687 2.091
C 1.363 -0.915 1.106
H 1.150 2.604 0.682
H -2.469 0.015 0.471
C -2.482 0.560 -0.467
H -0.045 2.201 -0.556
N 0.099 -1.801 -2.782
H 2.665 -2.598 0.854
H -0.489 1.913 3.002
H -0.556 3.037 0.914
H -2.481 1.626 -0.241
H -0.347 -1.066 -3.305
O -1.405 0.411 -2.556
C 0.119 1.106 2.596
C 0.116 2.277 0.515
C 1.504 -2.254 -0.898
C -0.102 -0.436 -0.777
C -1.304 0.220 -1.352
H -0.155 0.180 3.096
C 0.379 -0.125 0.518
C 0.514 -1.472 -1.513
H 1.171 1.331 2.817
H 0.705 -2.413 -3.296
C 1.900 -1.987 0.395
H 1.946 -3.072 -1.451
N -0.149 1.005 1.176
H -3.381 0.339 -1.038
SMILES: CC(=O)c1c(N)cccc1N(C)C

41
C17H17ClN4O2
C 0.492 -0.857 -2.069
C -0.159 3.668 5.213
C 0.531 -2.149 -2.554
H -2.854 2.690 2.377
H 0.516 -4.902 -4.379
O 1.030 -4.410 -2.322
O 1.857 -2.678 -5.841
C 1.088 -2.917 -4.950
C 0.157 -4.106 -5.022
N 0.050 0.683 -0.525
N 0.900 0.053 -3.015
H 1.732 1.232 1.559
C 0.412 -3.457 -1.881
H -2.347 1.065 2.782
H -1.453 2.701 0.365
H -1.496 -3.331 -0.960
C 1.463 2.954 3.593
N 0.997 -2.013 -3.857
C -2.005 2.005 2.339
C 1.168 3.559 4.805
C 0.827 1.830 1.445
H -0.404 4.140 6.154
N 0.145 -0.541 -0.742
H -2.377 1.202 0.370
C -1.167 3.169 4.402
C -0.879 2.558 3.179
C -0.469 -3.563 -0.675
H -0.398 0.041 1.424
Cl -1.502 -3.704 -4.528
H -0.174 -2.830 0.072
H 1.964 3.944 5.427
H -0.407 -4.573 -0.284
H 0.136 -4.420 -6.058
C -0.292 0.976 0.864
C 1.192 -0.666 -4.058
H -2.200 3.254 4.714
H 1.520 -0.299 -5.015
C -1.598 1.756 0.894
H 1.058 2.617 0.721
C 0.453 2.451 2.769
H 2.493 2.867 3.271
SMILES: CC(=O)c1c(/N=N/[C@@H]2CCc3ccccc3C2)ncn1C(=O)CCl

32
C9H15N5O2Si
H 1.595 0.521 -2.963
N -0.682 2.399 4.176
N 0.628 1.098 2.724
C 0.156 -2.309 -2.021
H 2.702 -1.130 2.046
N -2.128 1.699 0.582
H -2.650 0.312 -3.106
N -1.335 1.694 1.640
C -0.182 1.018 1.623
H 1.002 -1.616 2.233
C 0.471 1.740 3.975
H -0.362 -2.818 -1.206
C 1.465 -0.514 0.411
O 2.176 -0.400 -0.563
H -2.893 -1.228 -2.294
H 0.185 1.437 -3.517
H -1.362 2.471 3.434
C 0.194 0.274 0.491
H 2.066 -2.432 1.062
Si -0.504 -0.580 -2.275
C 0.594 0.435 -3.381
H -0.026 -2.889 -2.928
N -1.822 1.048 -0.511
H -2.214 -1.197 -3.925
O 1.378 1.640 4.774
H 1.225 -2.327 -1.821
H -0.779 2.873 5.052
H 0.667 -0.031 -4.366
C 1.811 -1.479 1.521
C -0.675 0.320 -0.589
C -2.228 -0.681 -2.963
H 1.528 0.652 2.683
SMILES: CC(=O)c1c(NC(N)=O)nnnc1[Si](C)(C)C

24
C9H8N4O3
H -1.853 -3.380 0.222
H -0.119 -2.808 -1.185
H 0.988 4.882 -1.047
C 0.242 0.899 0.117
C 0.007 1.921 -0.809
H -0.651 1.803 -1.655
C 1.105 1.222 1.189
C -1.082 -0.854 -1.127
H -1.570 -2.619 -2.227
C 0.642 3.119 -0.566
C -0.280 -0.429 0.061
C 1.392 0.231 2.164
O 0.468 4.151 -1.403
O -1.838 -2.654 0.851
C -0.685 -2.134 -1.824
N 1.687 2.429 1.356
H -0.049 -1.852 -2.665
H -0.403 -2.854 2.199
N -0.478 -2.565 1.232
O -1.933 -0.129 -1.597
H 2.069 0.480 2.971
N 1.455 3.368 0.485
N 0.861 -0.959 2.145
C 0.025 -1.268 1.113
SMILES: CC(=O)c1c(NO)ncc2nnc(O)cc12

20
C8H5N3O3S
C -1.998 0.622 1.268
O 0.081 2.481 -0.824
H 3.284 0.256 -1.864
H -0.410 3.275 -0.578
C 0.178 -2.284 0.049
O 0.879 -0.082 -2.629
C -0.484 1.458 -0.167
N -3.028 0.691 2.117
C 2.606 0.333 -1.019
C 0.111 0.170 -0.428
H 2.866 -0.401 -0.258
N -2.133 -1.623 1.834
H -0.396 -3.100 0.507
S -3.282 -0.813 2.631
C -1.489 -0.703 1.107
N -1.482 1.703 0.628
C 1.201 0.097 -1.480
O 1.211 -2.484 -0.547
H 2.673 1.327 -0.575
C -0.389 -0.922 0.227
SMILES: CC(=O)c1c(O)nc2nsnc2c1C=O